Enthalpies of homolysis (computed, gas phase, 298.15 K, some bonds left out, ±0.5 kcal/mol)

CC(C)c1ncc(C=O)cn1

bond	radicals formed	enthalpy of homolysis (kcal/mol)
C-C	[CH3] (methyl radical) + C[CH]c1ncc(C=O)cn1	76.7
C-C	C[CH]C (isopropyl radical) + O=Cc1cn[c]nc1	101.6
C-C	CC(C)c1nc[c]cn1 + [CH]=O (formyl radical)	99.0
C-H	[CH2]C(C)c1ncc(C=O)cn1 + [H] (hydrogen atom)	102.4
C-H	C[C](C)c1ncc(C=O)cn1 + [H] (hydrogen atom)	84.2
C-H	CC(C)c1n[c]c(C=O)cn1 + [H] (hydrogen atom)	105.9
C-H	CC(C)c1ncc([C]=O)cn1 + [H] (hydrogen atom)	90.8

CCOC1(Cl)CCCC1

bond	radicals formed	enthalpy of homolysis (kcal/mol)
C-C	[CH3] (methyl radical) + [CH2]OC1(Cl)CCCC1	88.9
C-O	[CH2]C (ethyl radical) + [O]C1(Cl)CCCC1	84.5
C-O	CC[O] + Cl[C]1CCCC1	86.7
C-Cl	CCO[C]1CCCC1 + [Cl] (chlorine atom)	84.6
C-H	[CH2]COC1(Cl)CCCC1 + [H] (hydrogen atom)	102.7
C-H	C[CH]OC1(Cl)CCCC1 + [H] (hydrogen atom)	96.2
C-H	CCOC1(Cl)[CH]CCC1 + [H] (hydrogen atom)	96.7
C-H	CCOC1(Cl)C[CH]CC1 + [H] (hydrogen atom)	96.9

C=Cc1cc[nH]c(=O)c1

bond	radicals formed	enthalpy of homolysis (kcal/mol)
C-C	[CH]=C (vinyl radical) + O=c1c[c]cc[nH]1	115.2
C-H	[CH]=Cc1cc[nH]c(=O)c1 + [H] (hydrogen atom)	110.9
C-H	C=[C]c1cc[nH]c(=O)c1 + [H] (hydrogen atom)	103.5
C-H	C=Cc1[c]c[nH]c(=O)c1 + [H] (hydrogen atom)	116.1
C-H	C=Cc1c[c][nH]c(=O)c1 + [H] (hydrogen atom)	113.3
N-H	C=CC1=CC(=O)[N]C=C1 + [H] (hydrogen atom)	97.0
C-H	C=Cc1[c]c(=O)[nH]cc1 + [H] (hydrogen atom)	116.3

CC(C)c1ccc(S(C)(=O)=O)nc1

bond	radicals formed	enthalpy of homolysis (kcal/mol)
C-C	[CH3] (methyl radical) + C[CH]c1ccc(S(C)(=O)=O)nc1	76.1
C-C	C[CH]C (isopropyl radical) + CS(=O)(=O)c1cc[c]cn1	102.5
C-S	CC(C)c1cc[c]nc1 + C[S](=O)=O	76.9
C-S	CC(C)c1ccc([S](=O)=O)nc1 + [CH3] (methyl radical)	72.6
C-H	[CH2]C(C)c1ccc(S(C)(=O)=O)nc1 + [H] (hydrogen atom)	101.4
C-H	C[C](C)c1ccc(S(C)(=O)=O)nc1 + [H] (hydrogen atom)	86.1
C-H	CC(C)c1[c]cc(S(C)(=O)=O)nc1 + [H] (hydrogen atom)	111.5
C-H	CC(C)c1c[c]c(S(C)(=O)=O)nc1 + [H] (hydrogen atom)	115.2
C-H	[CH2]S(=O)(=O)c1ccc(C(C)C)cn1 + [H] (hydrogen atom)	104.4
C-H	CC(C)c1[c]nc(S(C)(=O)=O)cc1 + [H] (hydrogen atom)	107.3

C=Cc1ccc(C(C)=O)cn1

bond	radicals formed	enthalpy of homolysis (kcal/mol)
C-C	[CH]=C (vinyl radical) + CC(=O)c1cc[c]nc1	113.1
C-C	C=Cc1cc[c]cn1 + C[C]=O (acetyl radical)	98.8
C-C	C=Cc1ccc([C]=O)cn1 + [CH3] (methyl radical)	85.5
C-H	[CH]=Cc1ccc(C(C)=O)cn1 + [H] (hydrogen atom)	111.4
C-H	C=Cc1[c]cc(C(C)=O)cn1 + [H] (hydrogen atom)	112.8
C-H	C=Cc1c[c]c(C(C)=O)cn1 + [H] (hydrogen atom)	111.8
C-H	[CH2]C(=O)c1ccc(C=C)nc1 + [H] (hydrogen atom)	96.6
C-H	C=Cc1ccc(C(C)=O)[c]n1 + [H] (hydrogen atom)	105.7

CSCC(CCS(C)(=O)=O)C(C)C

bond	radicals formed	enthalpy of homolysis (kcal/mol)
C-S	[CH3] (methyl radical) + CC(C)C(C[S])CCS(C)(=O)=O	73.9
C-S	C[S] + [CH2]C(CCS(C)(=O)=O)C(C)C	72.7
C-C	[CH2]SC + CC(C)[CH]CCS(C)(=O)=O	80.2
C-C	CSC[CH]C(C)C + [CH2]CS(C)(=O)=O	85.3
C-C	[CH2]C(CSC)C(C)C + [CH2]S(C)(=O)=O	92.8
C-S	[CH2]CC(CSC)C(C)C + C[S](=O)=O	73.1
C-S	CSCC(CC[S](=O)=O)C(C)C + [CH3] (methyl radical)	72.4
C-C	CSC[CH]CCS(C)(=O)=O + C[CH]C (isopropyl radical)	82.1
C-C	C[CH]C(CCS(C)(=O)=O)CSC + [CH3] (methyl radical)	87.2
C-H	[CH2]SCC(CCS(C)(=O)=O)C(C)C + [H] (hydrogen atom)	93.7
C-H	CS[CH]C(CCS(C)(=O)=O)C(C)C + [H] (hydrogen atom)	91.3
C-H	CSC[C](CCS(C)(=O)=O)C(C)C + [H] (hydrogen atom)	95.8
C-H	CSCC([CH]CS(C)(=O)=O)C(C)C + [H] (hydrogen atom)	96.9
C-H	CSCC(C[CH]S(C)(=O)=O)C(C)C + [H] (hydrogen atom)	98.2
C-H	[CH2]S(=O)(=O)CCC(CSC)C(C)C + [H] (hydrogen atom)	104.0
C-H	CSCC(CCS(C)(=O)=O)[C](C)C + [H] (hydrogen atom)	95.8
C-H	[CH2]C(C)C(CCS(C)(=O)=O)CSC + [H] (hydrogen atom)	101.4

COC(=O)c1ccc(-c2ccccc2)nc1

bond	radicals formed	enthalpy of homolysis (kcal/mol)
C-O	[CH3] (methyl radical) + [O]C(=O)c1ccc(-c2ccccc2)nc1	88.5
C-O	C[O] (methoxy radical) + O=[C]c1ccc(-c2ccccc2)nc1	100.9
C-C	CO[C]=O + [c]1ccc(-c2ccccc2)nc1	108.6
C-C	COC(=O)c1cc[c]nc1 + [c]1ccccc1 (phenyl radical)	114.7
C-H	[CH2]OC(=O)c1ccc(-c2ccccc2)nc1 + [H] (hydrogen atom)	99.3
C-H	COC(=O)c1[c]cc(-c2ccccc2)nc1 + [H] (hydrogen atom)	113.4
C-H	COC(=O)c1c[c]c(-c2ccccc2)nc1 + [H] (hydrogen atom)	112.0
C-H	COC(=O)c1ccc(-c2[c]cccc2)nc1 + [H] (hydrogen atom)	111.4
C-H	COC(=O)c1ccc(-c2c[c]ccc2)nc1 + [H] (hydrogen atom)	112.6
C-H	COC(=O)c1ccc(-c2cc[c]cc2)nc1 + [H] (hydrogen atom)	112.9
C-H	COC(=O)c1[c]nc(-c2ccccc2)cc1 + [H] (hydrogen atom)	107.7

COC(=O)C(O)CO

bond	radicals formed	enthalpy of homolysis (kcal/mol)
C-O	[CH3] (methyl radical) + [O]C(=O)C(O)CO	91.3
C-O	C[O] (methoxy radical) + O=[C]C(O)CO	102.7
C-C	CO[C]=O + O[CH]CO	90.5
C-O	COC(=O)[CH]CO + [OH] (hydroxyl radical)	91.9
C-C	COC(=O)[CH]O + [CH2]O	74.8
C-O	[CH2]C(O)C(=O)OC + [OH] (hydroxyl radical)	97.2
C-H	[CH2]OC(=O)C(O)CO + [H] (hydrogen atom)	100.3
C-H	COC(=O)[C](O)CO + [H] (hydrogen atom)	86.3
O-H	COC(=O)C([O])CO + [H] (hydrogen atom)	110.7
C-H	COC(=O)C(O)[CH]O + [H] (hydrogen atom)	95.8
O-H	COC(=O)C(O)C[O] + [H] (hydrogen atom)	108.0